Calculated conformers (gas phase, atoms numbered as in the SMILES, hydrogens last, ±0.4 kJ/mol)

C=C(/C=C/c1ccc(C)cc1)c1ccccc1

conformer	shape	energy above the lowest (kJ/mol)
1	C1-C2-C3-C4 173°; C3-C4-C5-C6 -172°; C1-C2-C12-C13 -54°	0.0
2	C1-C2-C3-C4 36°; C3-C4-C5-C6 9°; C1-C2-C12-C13 -146°	5.8
3	C1-C2-C3-C4 -38°; C3-C4-C5-C6 169°; C1-C2-C12-C13 147°	5.9
4	C1-C2-C3-C4 40°; C3-C4-C5-C6 -162°; C1-C2-C12-C13 33°	6.2
5	C1-C2-C3-C4 -34°; C3-C4-C5-C6 -17°; C1-C2-C12-C13 -137°	12.3

C=C(/C=C\c1ccc(C)cc1)c1ccccc1

conformer	shape	energy above the lowest (kJ/mol)
1	C1-C2-C3-C4 -155°; C3-C4-C5-C6 -141°; C1-C2-C12-C13 -136°	0.0
2	C1-C2-C3-C4 -155°; C3-C4-C5-C6 -140°; C1-C2-C12-C13 42°	0.1
3	C1-C2-C3-C4 -57°; C3-C4-C5-C6 145°; C1-C2-C12-C13 -28°	4.9
4	C1-C2-C3-C4 -57°; C3-C4-C5-C6 149°; C1-C2-C12-C13 -28°	5.1
5	C1-C2-C3-C4 -51°; C3-C4-C5-C6 -42°; C1-C2-C12-C13 151°	5.1

C=C(/C=C/c1ccc(Cl)cc1)B(O)O

conformer	shape	energy above the lowest (kJ/mol)
1	C1-C2-C3-C4 -180°; C3-C4-C5-C6 -2°; C1-C2-B12-O13 -31°; C2-B12-O13-H23 -6°; C2-B12-O14-H24 -178°	0.0
2	C1-C2-C3-C4 -37°; C3-C4-C5-C6 169°; C1-C2-B12-O13 -159°; C2-B12-O13-H23 -180°; C2-B12-O14-H24 4°	6.1
3	C1-C2-C3-C4 -40°; C3-C4-C5-C6 -8°; C1-C2-B12-O13 -12°; C2-B12-O13-H23 178°; C2-B12-O14-H24 -4°	6.8

C=C(/C=C/c1ccc(Cl)cc1)C(C)(C)C

conformer	shape	energy above the lowest (kJ/mol)
1	C1-C2-C3-C4 -39°; C3-C4-C5-C6 166°; C1-C2-C12-C13 128°	0.0
2	C1-C2-C3-C4 36°; C3-C4-C5-C6 171°; C1-C2-C12-C13 -126°	0.7
3	C1-C2-C3-C4 179°; C3-C4-C5-C6 165°; C1-C2-C12-C13 -118°	4.2

C=C(/C=C\c1ccc(Cl)cc1)C(C)(C)C

conformer	shape	energy above the lowest (kJ/mol)
1	C1-C2-C3-C4 -49°; C3-C4-C5-C6 -38°; C1-C2-C12-C13 6°	0.0
2	C1-C2-C3-C4 -50°; C3-C4-C5-C6 -33°; C1-C2-C12-C13 7°	0.2
3	C1-C2-C3-C4 -79°; C3-C4-C5-C6 7°; C1-C2-C12-C13 -2°	2.1

C=C(/C=C\c1ccc(Cl)cc1)C1CCC1

conformer	shape	energy above the lowest (kJ/mol)
1	C1-C2-C3-C4 -156°; C3-C4-C5-C6 -137°; C1-C2-C12-C13 -124°	0.0
2	C1-C2-C3-C4 -47°; C3-C4-C5-C6 -40°; C1-C2-C12-C13 11°	3.1
3	C1-C2-C3-C4 -52°; C3-C4-C5-C6 -39°; C1-C2-C12-C13 -10°	3.7
4	C1-C2-C3-C4 -59°; C3-C4-C5-C6 -37°; C1-C2-C12-C13 -126°	3.7